Deprotonation enthalpies of SCC#CCS, calculated (gas phase, 298.15 K, ±1.8 kJ/mol)

| ion formed | atom | deprotonation enthalpy (kJ/mol) |
| --- | --- | --- |
| [S-]CC#CCS | S | 1453 |